# Conformers (computed, isolated molecules, atoms numbered as in the SMILES, hydrogens last, machine-learned potential, ±0.004 eV)

## CNc1ccnc(/N=C(/NOP(C)C)c2c(N)nnn2C(N)=O)c1

| conformer | shape | relative energy (eV) |
| --- | --- | --- |
| 1 | C1-N2-C3-C4 13°; N6-C7-N8-C9 91°; N8-C9-N10-O11 -19°; C9-N10-O11-P12 111°; N10-O11-P12-C13 53°; hydrogen bond N10-H···O23 2.29 Å; hydrogen bond N17-H···N6 2.06 Å | 0.000 |
| 2 | C1-N2-C3-C4 169°; N6-C7-N8-C9 92°; N8-C9-N10-O11 -20°; C9-N10-O11-P12 88°; N10-O11-P12-C13 -133°; hydrogen bond N10-H···O23 2.28 Å; hydrogen bond N17-H···N6 2.07 Å | 0.049 |
| 3 | C1-N2-C3-C4 169°; N6-C7-N8-C9 -44°; N8-C9-N10-O11 -20°; C9-N10-O11-P12 85°; N10-O11-P12-C13 -135°; hydrogen bond N10-H···O23 2.01 Å | 0.087 |
| 4 | C1-N2-C3-C4 15°; N6-C7-N8-C9 43°; N8-C9-N10-O11 -14°; C9-N10-O11-P12 107°; N10-O11-P12-C13 49° | 0.112 |
| 5 | C1-N2-C3-C4 15°; N6-C7-N8-C9 47°; N8-C9-N10-O11 17°; C9-N10-O11-P12 97°; N10-O11-P12-C13 -86° | 0.190 |

## C#C[C@@H](C)CC(F)(F)F

| conformer | shape | relative energy (eV) |
| --- | --- | --- |
| 1 | C2-C3-C5-C6 171°; C3-C5-C6-F7 -51° | 0.000 |
| 2 | C2-C3-C5-C6 72°; C3-C5-C6-F7 57° | 0.014 |
| 3 | C2-C3-C5-C6 -74°; C3-C5-C6-F7 50° | 0.072 |

## CC(C)[C@@H](Cc1ncc2c(n1)CCC[C@@H]2[Si](C)(C)C)OB(O)O

| conformer | shape | relative energy (eV) |
| --- | --- | --- |
| 1 | C1-C2-C4-C5 -177°; C2-C4-C5-C6 -109°; C4-C5-C6-N7 124°; C14-C15-Si16-C17 161°; C2-C4-O20-B21 158°; hydrogen bond O22-H···N11 1.89 Å | 0.000 |
| 2 | C1-C2-C4-C5 62°; C2-C4-C5-C6 -111°; C4-C5-C6-N7 123°; C14-C15-Si16-C17 -75°; C2-C4-O20-B21 157°; hydrogen bond O22-H···N11 1.87 Å | 0.025 |
| 3 | C1-C2-C4-C5 -59°; C2-C4-C5-C6 -169°; C4-C5-C6-N7 21°; C14-C15-Si16-C17 156°; C2-C4-O20-B21 122°; hydrogen bond O23-H···N7 1.92 Å | 0.043 |
| 4 | C1-C2-C4-C5 -178°; C2-C4-C5-C6 -174°; C4-C5-C6-N7 23°; C14-C15-Si16-C17 -82°; C2-C4-O20-B21 119°; hydrogen bond O23-H···N7 1.91 Å | 0.044 |
| 5 | C1-C2-C4-C5 177°; C2-C4-C5-C6 -55°; C4-C5-C6-N7 -64°; C14-C15-Si16-C17 -67°; C2-C4-O20-B21 148° | 0.090 |